# Bond dissociation enthalpies (computed, isolated molecules, 298.15 K, ±0.5 kcal/mol)

## O=C(C=C[N+](=O)[O-])CO

bond: radicals formed, bond dissociation enthalpy (kcal/mol)
C-C: O=[C]CO + [CH]=C[N+](=O)[O-], 97.8
C-C: O=[C]C=C[N+](=O)[O-] + [CH2]O, 74.5
C-O: [CH2]C(=O)C=C[N+](=O)[O-] + [OH] (hydroxyl radical), 88.3
C-H: O=C([C]=C[N+](=O)[O-])CO + [H] (hydrogen atom), 111.3
C-H: O=C(C=[C][N+](=O)[O-])CO + [H] (hydrogen atom), 116.9
C-H: O=C([CH]O)C=C[N+](=O)[O-] + [H] (hydrogen atom), 77.7
O-H: [O]CC(=O)C=C[N+](=O)[O-] + [H] (hydrogen atom), 108.7
C-N: [CH]=CC(=O)CO + O=[N+][O-], 67.4

## C=CCc1ccn[nH]1

C-C: [CH]=C (vinyl radical) + [CH2]c1ccn[nH]1, 88.6
C-C: [CH2]C=C (allyl radical) + [c]1ccn[nH]1, 96.4
C-H: [CH]=CCc1ccn[nH]1 + [H] (hydrogen atom), 111.4
C-H: C=[C]Cc1ccn[nH]1 + [H] (hydrogen atom), 108.9
C-H: C=C[CH]c1ccn[nH]1 + [H] (hydrogen atom), 78.6
C-H: C=CCc1[c]cn[nH]1 + [H] (hydrogen atom), 120.4
C-H: C=CCc1c[c]n[nH]1 + [H] (hydrogen atom), 117.0
N-H: C=CCC1=CC=N[N]1 + [H] (hydrogen atom), 106.7